Calculated isomers (gas phase, 298.15 K)

C11H11N (±0.01 eV)

| isomer | relative enthalpy (eV) |
| --- | --- |
| C/C=C\c1cccc(CC#N)c1 | 0.066 |
| C/C=C/c1cccc(CC#N)c1 | 0.000 |

C13H12N4O2S2 (±0.013 eV)

| isomer | relative enthalpy (eV) |
| --- | --- |
| CC(=O)/C(=N/c1cnc(C#N)s1)c1snc(C(C)C)c1O | 0.053 |
| CC(=O)/C(=N\c1cnc(C#N)s1)c1snc(C(C)C)c1O | 0.000 |

C4H6BrNO4 (±0.02 eV)

| isomer | relative enthalpy (eV) |
| --- | --- |
| CC(=O)OC[C@H](Br)[N+](=O)[O-] | 3.480 |
| NC(=O)[C@H](O)C(=O)OCBr | 0.411 |
| NC(=O)COC(=O)[C@H](O)Br | 0.322 |
| O=C(O)CNC(=O)OCBr | 0.000 |

C10H10BClO3 (±0.011 eV)

| isomer | relative enthalpy (eV) |
| --- | --- |
| O=C[C@H](/C=C\c1ccc(Cl)cc1)B(O)O | 0.117 |
| O=C[C@H](/C=C/c1ccc(Cl)cc1)B(O)O | 0.000 |